Conformers, computed (gas phase, atoms numbered as in the SMILES, hydrogens last, ±0.004 eV)

C[S@@](=O)/C=N\OC(=O)C[S@](C)=O:

| conformer | shape | relative energy (eV) |
| --- | --- | --- |
| 1 | C1-S2-C4-N5 81°; C4-N5-O6-C7 -161°; N5-O6-C7-O8 -174°; O6-C7-C9-S10 86°; C7-C9-S10-C11 69° | 0.000 |
| 2 | C1-S2-C4-N5 79°; C4-N5-O6-C7 -170°; N5-O6-C7-O8 0°; O6-C7-C9-S10 -92°; C7-C9-S10-C11 178° | 0.023 |
| 3 | C1-S2-C4-N5 79°; C4-N5-O6-C7 131°; N5-O6-C7-O8 -10°; O6-C7-C9-S10 68°; C7-C9-S10-C11 46° | 0.029 |
| 4 | C1-S2-C4-N5 78°; C4-N5-O6-C7 -175°; N5-O6-C7-O8 0°; O6-C7-C9-S10 -81°; C7-C9-S10-C11 -72° | 0.088 |

C[S@](=O)CC(=O)O/N=C\C(F)(F)F:

| conformer | shape | relative energy (eV) |
| --- | --- | --- |
| 1 | C1-S2-C4-C5 67°; S2-C4-C5-O6 -82°; C4-C5-O7-N8 -176°; C5-O7-N8-C9 178°; N8-C9-C10-F11 179° | 0.000 |
| 2 | C1-S2-C4-C5 59°; S2-C4-C5-O6 -93°; C4-C5-O7-N8 7°; C5-O7-N8-C9 -166°; N8-C9-C10-F11 178° | 0.026 |
| 3 | C1-S2-C4-C5 -68°; S2-C4-C5-O6 0°; C4-C5-O7-N8 179°; C5-O7-N8-C9 176°; N8-C9-C10-F11 -60° | 0.036 |
| 4 | C1-S2-C4-C5 -70°; S2-C4-C5-O6 100°; C4-C5-O7-N8 -1°; C5-O7-N8-C9 178°; N8-C9-C10-F11 -61° | 0.042 |

C[S@](=O)CC(=O)O/N=C/S:

| conformer | shape | relative energy (eV) |
| --- | --- | --- |
| 1 | C1-S2-C4-C5 65°; S2-C4-C5-O6 -84°; C4-C5-O7-N8 -180°; C5-O7-N8-C9 146°; N8-C9-S10-H17 0° | 0.000 |
| 2 | C1-S2-C4-C5 -74°; S2-C4-C5-O6 80°; C4-C5-O7-N8 176°; C5-O7-N8-C9 177°; N8-C9-S10-H17 -1° | 0.013 |
| 3 | C1-S2-C4-C5 -71°; S2-C4-C5-O6 6°; C4-C5-O7-N8 -1°; C5-O7-N8-C9 179°; N8-C9-S10-H17 0° | 0.047 |

C[S@](=O)CC(=O)O/N=C\S:

| conformer | shape | relative energy (eV) |
| --- | --- | --- |
| 1 | C1-S2-C4-C5 52°; S2-C4-C5-O6 -98°; C4-C5-O7-N8 179°; C5-O7-N8-C9 134°; N8-C9-S10-H17 -6° | 0.000 |
| 2 | C1-S2-C4-C5 -173°; S2-C4-C5-O6 118°; C4-C5-O7-N8 180°; C5-O7-N8-C9 -157°; N8-C9-S10-H17 4° | 0.083 |
| 3 | C1-S2-C4-C5 -72°; S2-C4-C5-O6 99°; C4-C5-O7-N8 -1°; C5-O7-N8-C9 175°; N8-C9-S10-H17 1° | 0.138 |
| 4 | C1-S2-C4-C5 66°; S2-C4-C5-O6 -90°; C4-C5-O7-N8 6°; C5-O7-N8-C9 -158°; N8-C9-S10-H17 2° | 0.140 |
| 5 | C1-S2-C4-C5 -71°; S2-C4-C5-O6 5°; C4-C5-O7-N8 -1°; C5-O7-N8-C9 180°; N8-C9-S10-H17 0° | 0.148 |

C[S@](=O)CC(=O)O/N=C/S(C)(=O)=O:

| conformer | shape | relative energy (eV) |
| --- | --- | --- |
| 1 | C1-S2-C4-C5 53°; S2-C4-C5-O6 -93°; C4-C5-O7-N8 -1°; C5-O7-N8-C9 -168°; N8-C9-S10-C11 -18° | 0.000 |
| 2 | C1-S2-C4-C5 65°; S2-C4-C5-O6 -86°; C4-C5-O7-N8 -179°; C5-O7-N8-C9 166°; N8-C9-S10-C11 2° | 0.013 |
| 3 | C1-S2-C4-C5 68°; S2-C4-C5-O6 -81°; C4-C5-O7-N8 -176°; C5-O7-N8-C9 179°; N8-C9-S10-C11 7° | 0.013 |
| 4 | C1-S2-C4-C5 67°; S2-C4-C5-O6 -81°; C4-C5-O7-N8 -174°; C5-O7-N8-C9 -177°; N8-C9-S10-C11 7° | 0.015 |
| 5 | C1-S2-C4-C5 -105°; S2-C4-C5-O6 110°; C4-C5-O7-N8 1°; C5-O7-N8-C9 173°; N8-C9-S10-C11 -4° | 0.041 |

C[S@](=O)CC(=O)O/N=C\c1ccc(N)cc1:

| conformer | shape | relative energy (eV) |
| --- | --- | --- |
| 1 | C1-S2-C4-C5 58°; S2-C4-C5-O6 -88°; C4-C5-O7-N8 174°; C5-O7-N8-C9 160°; N8-C9-C10-C11 162° | 0.000 |
| 2 | C1-S2-C4-C5 57°; S2-C4-C5-O6 -88°; C4-C5-O7-N8 174°; C5-O7-N8-C9 161°; N8-C9-C10-C11 -21° | 0.003 |
| 3 | C1-S2-C4-C5 -69°; S2-C4-C5-O6 100°; C4-C5-O7-N8 -2°; C5-O7-N8-C9 175°; N8-C9-C10-C11 1° | 0.046 |
| 4 | C1-S2-C4-C5 -72°; S2-C4-C5-O6 8°; C4-C5-O7-N8 -3°; C5-O7-N8-C9 178°; N8-C9-C10-C11 -179° | 0.052 |
| 5 | C1-S2-C4-C5 -70°; S2-C4-C5-O6 3°; C4-C5-O7-N8 1°; C5-O7-N8-C9 -178°; N8-C9-C10-C11 -1° | 0.054 |